Heats of reaction (computed, isolated molecules, 298.15 K, ±1.5 to 3 kJ/mol):

| reaction | ΔH (kJ/mol) | ΔG (kJ/mol) |
| --- | --- | --- |
| C1C2CC12 + ClCl → ClC1C2CC12 + Cl | -129.5 | -129.2 |
| C1C2CC12 + [H][H] → C1CCC1 | -198.0 | -160.0 |
| C1C2CC12 + [H][H] → CC1CC1 | -199.6 | -167.5 |
| C1C2CC12 + ClCl → ClC12CC1C2 + Cl | -111.2 | -111.6 |
| C=C(C)C1C2C(C=O)C12 + O → C=C(C)C1C2C(C(O)O)C12 | -24.3 | 23.4 |
| C=C(C)C1C2C(C=O)C12 + [H][H] → C=C(C)CC1CC1C=O | -201.4 | -167.9 |
| C=C(C)C1C2C(C=O)C12 + [H][H] → CC(C)C1C2C(C=O)C12 | -118.5 | -83.6 |
| C=C(C)C1C2C(C=O)C12 + C=CC=C → CC1(C2C3C(C=O)C32)CC=CCC1 | -157.2 | -93.6 |